Binding of pairs of molecules, calculated (isolated molecules, best geometry found, against the relaxed molecules far apart, from a machine-learned potential, ±0.1 kcal/mol):

pair: energy gained on contact (kcal/mol)
C=CC[SiH3] with aniline, Nc1ccccc1: 5.3